Tautomers, computed (gas phase, 298.15 K, ±0.02 eV)

tautomer A                  tautomer B                  ΔH (A to B) (eV)  ΔG (A to B) (eV)
N#CC1CCC(=O)C(=C(N)O)C1     N#CC1CCC(=O)C(C(N)=O)C1     -0.116            -0.143
N#CC1CCC(O)=C(C(N)=O)C1     N#CC1CCC(=O)C(C(N)=O)C1     0.082             0.049
N#CC1CC=C(O)C(=C(N)O)C1     N#CC1CCC(=O)C(C(N)=O)C1     -1.105            -1.126
N#CC1CC=C(O)C(C(=N)O)C1     N#CC1CCC(=O)C(C(N)=O)C1     -0.939            -0.975
N#CC1CCC(O)=C(Cc2ccccc2)C1  N#CC1CCC(=O)C(Cc2ccccc2)C1  -0.377            -0.374
N#CC1CC=C(O)C(Cc2ccccc2)C1  N#CC1CCC(=O)C(Cc2ccccc2)C1  -0.407            -0.419
N#CC1CCC(O)=C(Cl)C1         N#CC1CCC(=O)C(Cl)C1         -0.198            -0.200
N#CC1CC=C(O)C(Cl)C1         N#CC1CCC(=O)C(Cl)C1         -0.332            -0.334
N#CC1CCC(O)=C(F)C1          N#CC1CCC(=O)C(F)C1          -0.276            -0.278
N#CC1CC=C(O)C(F)C1          N#CC1CCC(=O)C(F)C1          -0.318            -0.322